Bonds broken and formed (calculated, gas phase, 298.15 K, bond dissociation enthalpies in kJ/mol, machine-learned potential, ±2 kJ/mol)

COC(=O)CCC(C)C(F)(F)F + OO → COO + CC(CCC(=O)O)C(F)(F)F
Broken: O-C in COC(=O)CCC(C)C(F)(F)F 422, O-O in OO 210
Formed: O-O in COO 184, C-O in CC(CCC(=O)O)C(F)(F)F 460
ΔH = 632 - 644 = -12 kJ/mol

COC(=O)CCC(C)F + C → CF + CCCCC(=O)OC
Broken: F-C in COC(=O)CCC(C)F 487, C-H in C 438
Formed: F-C in CF 461, C-H in CCCCC(=O)OC 415
ΔH = 925 - 876 = 49 kJ/mol

COC(=O)CCC(C)N(C)C + [H][H] → C + CC(CCC(=O)O)N(C)C
Broken: C-O in COC(=O)CCC(C)N(C)C 365, H-H in [H][H] 435
Formed: C-H in C 438, O-H in CC(CCC(=O)O)N(C)C 456
ΔH = 800 - 894 = -94 kJ/mol

COC(=O)CCC(C)O + [H][H] → CCCCC(=O)OC + O
Broken: C-O in COC(=O)CCC(C)O 406, H-H in [H][H] 435
Formed: C-H in CCCCC(=O)OC 415, O-H in O 496
ΔH = 841 - 911 = -70 kJ/mol

COC(=O)CCC(C)OC(C)=O + C → CCCC(=O)OC + CCOC(C)=O
Broken: C-C in COC(=O)CCC(C)OC(C)=O 377, C-H in C 438
Formed: C-C in CCCC(=O)OC 376, C-H in CCOC(C)=O 409
ΔH = 815 - 785 = 30 kJ/mol